Bond strengths (computed, gas phase, 298.15 K, ±0.5 kcal/mol)

**CCS(=O)(=O)NCCc1ccccc1**

bond: radicals formed, bond dissociation enthalpy (kcal/mol)
C-C: [CH3] + [CH2]S(=O)(=O)NCCc1ccccc1, 93.6
C-S: [CH2]C + O=[S](=O)NCCc1ccccc1, 75.1
N-S: CC[S](=O)=O + [NH]CCc1ccccc1, 76.6
C-N: CCS([NH])(=O)=O + [CH2]Cc1ccccc1, 90.8
C-C: [CH2]NS(=O)(=O)CC + [CH2]c1ccccc1, 74.9
C-C: [CH2]CNS(=O)(=O)CC + [c]1ccccc1, 105.3
C-H: [CH2]CS(=O)(=O)NCCc1ccccc1 + [H], 101.5
C-H: C[CH]S(=O)(=O)NCCc1ccccc1 + [H], 100.2
N-H: CCS(=O)(=O)[N]CCc1ccccc1 + [H], 101.2
C-H: CCS(=O)(=O)N[CH]Cc1ccccc1 + [H], 95.5
C-H: CCS(=O)(=O)NC[CH]c1ccccc1 + [H], 91.0
C-H: CCS(=O)(=O)NCCc1[c]cccc1 + [H], 112.4
C-H: CCS(=O)(=O)NCCc1c[c]ccc1 + [H], 112.6
C-H: CCS(=O)(=O)NCCc1cc[c]cc1 + [H], 112.9

**Clc1cn[nH]n1**

C-Cl: [Cl] + [c]1cn[nH]n1, 100.4
C-H: Clc1[c]n[nH]n1 + [H], 121.4
N-H: ClC1=N[N]N=C1 + [H], 107.5

**CC(C)C1CCC(N(C)C)CC1**

C-C: [CH3] + C[CH]C1CCC(N(C)C)CC1, 87.1
C-C: C[CH]C + CN(C)C1CC[CH]CC1, 85.6
C-N: CC(C)C1CC[CH]CC1 + C[N]C, 77.6
C-N: C[N]C1CCC(C(C)C)CC1 + [CH3], 76.3
C-H: [CH2]C(C)C1CCC(N(C)C)CC1 + [H], 101.5
C-H: C[C](C)C1CCC(N(C)C)CC1 + [H], 96.5
C-H: CC(C)[C]1CCC(N(C)C)CC1 + [H], 96.8
C-H: CC(C)C1[CH]CC(N(C)C)CC1 + [H], 98.3
C-H: CC(C)C1C[CH]C(N(C)C)CC1 + [H], 98.4
C-H: CC(C)C1CC[C](N(C)C)CC1 + [H], 92.0
C-H: [CH2]N(C)C1CCC(C(C)C)CC1 + [H], 92.5

**CC(N)(C#N)c1ccccc1**

C-C: [CH3] + N#C[C](N)c1ccccc1, 66.4
C-N: C[C](C#N)c1ccccc1 + [NH2], 67.9
C-C: C[C](N)c1ccccc1 + [C]#N, 100.6
C-C: C[C](N)C#N + [c]1ccccc1, 85.8
C-H: [CH2]C(N)(C#N)c1ccccc1 + [H], 103.5
N-H: CC([NH])(C#N)c1ccccc1 + [H], 103.3
C-H: CC(N)(C#N)c1[c]cccc1 + [H], 113.2
C-H: CC(N)(C#N)c1c[c]ccc1 + [H], 112.7
C-H: CC(N)(C#N)c1cc[c]cc1 + [H], 113.0

**CC(=O)Nc1cnccc1OC(C)=O**

C-C: [CH3] + CC(=O)Oc1ccncc1N[C]=O, 88.5
C-N: C[C]=O + CC(=O)Oc1ccncc1[NH], 82.3
C-N: CC([NH])=O + CC(=O)Oc1[c]cncc1, 109.4
C-O: CC(=O)Nc1[c]ccnc1 + CC([O])=O, 99.2
C-O: CC(=O)Nc1cnccc1[O] + C[C]=O, 71.0
C-C: CC(=O)Nc1cnccc1O[C]=O + [CH3], 93.4
C-H: [CH2]C(=O)Nc1cnccc1OC(C)=O + [H], 98.0
N-H: CC(=O)[N]c1cnccc1OC(C)=O + [H], 97.0
C-H: CC(=O)Nc1[c]nccc1OC(C)=O + [H], 107.6
C-H: CC(=O)Nc1cn[c]cc1OC(C)=O + [H], 108.0
C-H: CC(=O)Nc1cnc[c]c1OC(C)=O + [H], 113.7
C-H: [CH2]C(=O)Oc1ccncc1NC(C)=O + [H], 98.4

**CC(=O)Oc1nc([N+](=O)[O-])co1**

C-C: [CH3] + O=[C]Oc1nc([N+](=O)[O-])co1, 96.8
C-O: C[C]=O + [O]c1nc([N+](=O)[O-])co1, 65.7
C-O: CC([O])=O + O=[N+]([O-])c1co[c]n1, 107.3
C-H: [CH2]C(=O)Oc1nc([N+](=O)[O-])co1 + [H], 98.8
C-H: CC(=O)Oc1nc([N+](=O)[O-])[c]o1 + [H], 124.1
C-N: CC(=O)Oc1n[c]co1 + O=[N+][O-], 74.0

**O=C1C=CC(=O)C(C2CO2)=C1**

C-C: O=C1[C]=CC(=O)C=C1 + [CH]1CO1, 110.7
C-H: O=C1[C]=CC(=O)C(C2CO2)=C1 + [H], 113.2
C-H: O=C1C=[C]C(=O)C(C2CO2)=C1 + [H], 113.0
C-H: O=C1C=CC(=O)C([C]2CO2)=C1 + [H], 88.1
C-H: O=C1C=CC(=O)C(C2[CH]O2)=C1 + [H], 104.6
C-H: O=C1[C]=C(C2CO2)C(=O)C=C1 + [H], 115.0

**NNc1nnc(Br)o1**

N-N: [NH2] + [NH]c1nnc(Br)o1, 54.7
C-N: [NH]N + Brc1nn[c]o1, 97.1
C-Br: NNc1nn[c]o1 + [Br], 84.8
N-H: [NH]Nc1nnc(Br)o1 + [H], 85.1
N-H: N[N]c1nnc(Br)o1 + [H], 75.6